**Bond dissociation enthalpies of C=CCC=CCCCl (calculated, isolated molecules, 298.15 K, from a machine-learned potential, ±1.9 kJ/mol)**

| bond | radicals formed | bond dissociation enthalpy (kJ/mol) |
| --- | --- | --- |
| C-C | [CH]=C + [CH2]C=CCCCl | 358.6 |
| C-C | [CH2]C=C + [CH]=CCCCl | 360.7 |
| C-C | [CH]=CCC=C + [CH2]CCl | 421.7 |
| C-C | [CH2]C=CCC=C + [CH2]Cl | 309.7 |
| C-Cl | [CH2]CC=CCC=C + [Cl] | 356.1 |
| C-H | [CH]=CCC=CCCCl + [H] | 465.4 |
| C-H | C=[C]CC=CCCCl + [H] | 451.0 |
| C-H | C=C[CH]C=CCCCl + [H] | 315.6 |
| C-H | C=CC[C]=CCCCl + [H] | 454.8 |
| C-H | C=CCC=[C]CCCl + [H] | 455.4 |
| C-H | C=CCC=C[CH]CCl + [H] | 364.8 |
| C-H | C=CCC=CC[CH]Cl + [H] | 409.5 |